Tautomeric equilibria, calculated (isolated molecules, 298.15 K, ±1.9 kJ/mol)

tautomer A	tautomer B	ΔH (A to B) (kJ/mol)	ΔG (A to B) (kJ/mol)	B at equilibrium (%)
CCC1CC(C(=N)O)CO1	CCC1CC(C(N)=O)CO1	-53	-56	>99
CCC1CC(=C(N)O)CO1	CCC1CC(C(N)=O)CO1	-102	-99	>99
CCC1CC(N=C(C)O)CO1	CCC1CC(NC(C)=O)CO1	-54	-61	>99
C=C(O)NC1COC(CC)C1	CCC1CC(NC(C)=O)CO1	-104	-107	>99
C=C(O)OC1COC(CC)C1	CCC1CC(OC(C)=O)CO1	-109	-112	>99
CCC1CC(=[N+]([O-])O)CO1	CCC1CC([N+](=O)[O-])CO1	-48	-47	>99
CCC1COC(=C(O)OC)C1	CCC1COC(C(=O)OC)C1	-103	-101	>99
C=C(O)C1CC(CC)CO1	CCC1COC(C(C)=O)C1	-44	-47	>99
CCC1COC(=C(C)O)C1	CCC1COC(C(C)=O)C1	-27	-28	>99